## Proton affinities (calculated, gas phase, 298.15 K, ±2 kJ/mol)

### CC#Cc1ccc(N(C)C)cc1

ion formed	atom	proton affinity (kJ/mol)
CC#Cc1ccc([NH+](C)C)cc1	N	944

### CSc1ncccc1N

ion formed	atom	proton affinity (kJ/mol)
CSc1[nH+]cccc1N	N	952
CSc1ncccc1[NH3+]	N	874
C[SH+]c1ncccc1N	S	843

### COCC(N)CSC

ion formed	atom	proton affinity (kJ/mol)
COCC([NH3+])CSC	N	957
COCC(N)C[SH+]C	S	882